**Computed vibrations of C=C/C=C/C=C\C=C\N(C)C, C10H15N (isolated molecules, harmonic)**

Harmonic vibrations (cm^-1): 41, 55, 79, 110, 143, 170, 197, 222, 227, 238, 245, 333, 354, 400, 433, 492, 505, 562, 659, 680, 783, 832, 877, 882, 908, 938, 963, 966, 994, 1031, 1053, 1087, 1119, 1128, 1162, 1172, 1199, 1234, 1260, 1288, 1314, 1320, 1349, 1354, 1391, 1434, 1449, 1468, 1478, 1493, 1498, 1516, 1529, 1611, 1656, 1668, 1687, 2978, 2985, 3086, 3088, 3132, 3135, 3140, 3142, 3146, 3151, 3154, 3157, 3167, 3201, 3243
Zero-point energy: 6.146 eV
Entropy at 298.15 K (vibrations below 60 cm^-1 counted as 60): 468.9 J/(mol K)
Rotational constants (GHz): 2.990, 0.317, 0.289